Conformers of COc1cnncc1S(=O)(=O)Nc1ccc([C@@H](N)NC(C)=O)cn1, calculated (isolated molecules, atoms numbered as in the SMILES, hydrogens last, ±0.004 eV)

conformer: shape | relative energy (eV)
- 1: C1-O2-C3-C4 -6°; C7-C8-S9-O10 -123°; C8-S9-N12-C13 -52°; S9-N12-C13-C14 -49°; C15-C16-C17-N18 -173° | 0.000
- 2: C1-O2-C3-C4 8°; C7-C8-S9-O10 -9°; C8-S9-N12-C13 51°; S9-N12-C13-C14 57°; C15-C16-C17-N18 -34° | 0.004
- 3: C1-O2-C3-C4 4°; C7-C8-S9-O10 -11°; C8-S9-N12-C13 54°; S9-N12-C13-C14 46°; C15-C16-C17-N18 13° | 0.010
- 4: C1-O2-C3-C4 -5°; C7-C8-S9-O10 -127°; C8-S9-N12-C13 -52°; S9-N12-C13-C14 -59°; C15-C16-C17-N18 149° | 0.020
- 5: C1-O2-C3-C4 7°; C7-C8-S9-O10 -13°; C8-S9-N12-C13 50°; S9-N12-C13-C14 45°; C15-C16-C17-N18 16° | 0.066